**Calculated bond dissociation enthalpy by substituent (isolated molecules, 298.15 K, ±2 kJ/mol)**

substituent,molecule,product,bond dissociation enthalpy (kJ/mol)
methoxy,COCOC(=O)COC,COC[O] + COC[C]=O,398.3
methylperoxy,COCOC(=O)COOC,COC[O] + COOC[C]=O,401.3
H,COCOC(C)=O,COC[O] + C[C]=O,402.1
isopropyl,COCOC(=O)CC(C)C,COC[O] + CC(C)C[C]=O,402.9
ethyl,CCCC(=O)OCOC,CCC[C]=O + COC[O],405.1
oxiranyl,COCOC(=O)CC1CO1,COC[O] + O=[C]CC1CO1,405.4
carboxy,COCOC(=O)CC(=O)O,COC[O] + O=[C]CC(=O)O,407.8
dimethoxyphosphoryl,COCOC(=O)CP(=O)(OC)OC,COC[O] + COP(=O)(C[C]=O)OC,415.7